Bonds broken and formed, calculated (gas phase, 298.15 K, bond dissociation enthalpies in kJ/mol, ±2 kJ/mol):

O=CC=CCC1CC1 + water (O) → O=C(O)C=CCC1CC1 + hydrogen ([H][H]); broken C-H in O=CC=CCC1CC1 377.9, O-H in water (O) 496.4; formed C-O in O=C(O)C=CCC1CC1 454.3, H-H in hydrogen ([H][H]) 435.4; ΔH 874.3 - 889.7 = -15.4 kJ/mol

O=CC=CC[N+](=O)[O-] + hydrogen bromide (Br) → O=[N+]([O-])CC=CBr + formaldehyde (C=O); broken C-C in O=CC=CC[N+](=O)[O-] 403.3, Br-H in hydrogen bromide (Br) 364.7; formed C-Br in O=[N+]([O-])CC=CBr 335.4, C-H in formaldehyde (C=O) 368.5; ΔH 768.0 - 703.9 = 64.1 kJ/mol

O=CCC=CC(=O)O + hydrogen chloride (Cl) → O=CCCl + acrylic acid (C=CC(=O)O); broken C-C in O=CCC=CC(=O)O 397.8, Cl-H in hydrogen chloride (Cl) 431.1; formed C-Cl in O=CCCl 312.3, C-H in acrylic acid (C=CC(=O)O) 469.2; ΔH 828.9 - 781.5 = 47.4 kJ/mol

O=CCC=CC1CC1 + chlorine (ClCl) → hydrogen chloride (Cl) + O=CCC=CC1CC1Cl; broken H-C in O=CCC=CC1CC1 455.4, Cl-Cl in chlorine (ClCl) 242.0; formed H-Cl in hydrogen chloride (Cl) 431.1, C-Cl in O=CCC=CC1CC1Cl 385.2; ΔH 697.4 - 816.3 = -118.9 kJ/mol

O=CCC=CC1CCC1 + hydrogen sulfide (S) → O=CCC=CS + cyclobutane (C1CCC1); broken C-C in O=CCC=CC1CCC1 428.7, S-H in hydrogen sulfide (S) 380.5; formed C-S in O=CCC=CS 364.8, C-H in cyclobutane (C1CCC1) 417.6; ΔH 809.2 - 782.4 = 26.8 kJ/mol